Conformers, calculated (isolated molecules, atoms numbered as in the SMILES, hydrogens last, machine-learned potential, ±0.1 kcal/mol)

O=C(O)C[C@@H](F)C(=O)O:

{"conformer": "1", "shape": "O1-C2-O3-H10 -1°; O1-C2-C4-C5 -8°; C2-C4-C5-F6 -65°; C4-C5-C7-O8 55°; C5-C7-O9-H14 10°", "energy_above_the_lowest_kcal_per_mol": 0.00}
{"conformer": "2", "shape": "O1-C2-O3-H10 -1°; O1-C2-C4-C5 -14°; C2-C4-C5-F6 -66°; C4-C5-C7-O8 47°; C5-C7-O9-H14 -179°", "energy_above_the_lowest_kcal_per_mol": 0.19}
{"conformer": "3", "shape": "O1-C2-O3-H10 0°; O1-C2-C4-C5 19°; C2-C4-C5-F6 73°; C4-C5-C7-O8 54°; C5-C7-O9-H14 2°", "energy_above_the_lowest_kcal_per_mol": 0.20}
{"conformer": "4", "shape": "O1-C2-O3-H10 0°; O1-C2-C4-C5 23°; C2-C4-C5-F6 73°; C4-C5-C7-O8 49°; C5-C7-O9-H14 -178°", "energy_above_the_lowest_kcal_per_mol": 0.30}
{"conformer": "5", "shape": "O1-C2-O3-H10 0°; O1-C2-C4-C5 -23°; C2-C4-C5-F6 -68°; C4-C5-C7-O8 -136°; C5-C7-O9-H14 178°", "energy_above_the_lowest_kcal_per_mol": 1.05}

14
O=C(O)C[C@@H](F)C(=O)O conformer 1, 0.00 kcal/mol
O 0.65 1.62 -0.19
C 0.76 0.93 0.79
O 1.49 1.29 1.86
C 0.14 -0.42 0.97
C -0.82 -0.75 -0.15
F -1.90 0.12 -0.11
C -0.16 -0.72 -1.52
O 0.82 -1.38 -1.73
O -0.76 0.02 -2.45
H 1.87 2.16 1.66
H 0.94 -1.17 0.98
H -0.36 -0.47 1.93
H -1.22 -1.76 -0.01
H -1.45 0.54 -2.02

14
O=C(O)C[C@@H](F)C(=O)O conformer 2, 0.19 kcal/mol
O -0.75 -1.23 1.02
C 0.03 -0.41 1.42
O 0.36 -0.27 2.72
C 0.75 0.60 0.56
C 0.65 0.26 -0.91
F 1.33 -0.91 -1.17
C -0.80 0.19 -1.36
O -1.59 1.04 -1.06
O -1.05 -0.84 -2.16
H -0.16 -0.92 3.20
H 0.31 1.57 0.75
H 1.80 0.64 0.86
H 1.12 1.05 -1.49
H -1.99 -0.78 -2.39

14
O=C(O)C[C@@H](F)C(=O)O conformer 3, 0.20 kcal/mol
O 1.66 -1.55 0.84
C 0.53 -1.31 1.16
O -0.15 -2.03 2.06
C -0.29 -0.16 0.64
C 0.28 0.39 -0.64
F 0.04 -0.50 -1.68
C -0.33 1.74 -0.98
O -0.33 2.64 -0.20
O -0.84 1.85 -2.21
H 0.44 -2.73 2.37
H -0.29 0.63 1.39
H -1.32 -0.47 0.50
H 1.36 0.50 -0.56
H -0.75 1.00 -2.66

14
O=C(O)C[C@@H](F)C(=O)O conformer 4, 0.30 kcal/mol
O 1.24 1.36 1.70
C 0.26 0.67 1.76
O -0.37 0.38 2.92
C -0.44 0.04 0.58
C 0.50 -0.08 -0.60
F 1.40 -1.09 -0.36
C -0.28 -0.33 -1.87
O -1.24 0.33 -2.19
O 0.21 -1.34 -2.61
H 0.11 0.84 3.62
H -0.84 -0.93 0.86
H -1.28 0.69 0.31
H 1.05 0.85 -0.73
H -0.34 -1.39 -3.40

O=C(O)C[C@@H](F)CBr:

{"conformer": "1", "shape": "O1-C2-O3-H9 0°; O1-C2-C4-C5 -2°; C2-C4-C5-F6 171°; C4-C5-C7-Br8 -54°", "energy_above_the_lowest_kcal_per_mol": 0.00}
{"conformer": "2", "shape": "O1-C2-O3-H9 0°; O1-C2-C4-C5 28°; C2-C4-C5-F6 69°; C4-C5-C7-Br8 70°", "energy_above_the_lowest_kcal_per_mol": 0.44}
{"conformer": "3", "shape": "O1-C2-O3-H9 -1°; O1-C2-C4-C5 -22°; C2-C4-C5-F6 -61°; C4-C5-C7-Br8 65°", "energy_above_the_lowest_kcal_per_mol": 0.93}
{"conformer": "4", "shape": "O1-C2-O3-H9 0°; O1-C2-C4-C5 1°; C2-C4-C5-F6 168°; C4-C5-C7-Br8 177°", "energy_above_the_lowest_kcal_per_mol": 1.07}
{"conformer": "5", "shape": "O1-C2-O3-H9 1°; O1-C2-C4-C5 28°; C2-C4-C5-F6 73°; C4-C5-C7-Br8 -54°", "energy_above_the_lowest_kcal_per_mol": 1.11}

14
O=C(O)C[C@@H](F)CBr conformer 1, 0.00 kcal/mol
O 1.92 0.39 0.33
C 1.03 0.14 1.11
O 1.13 0.39 2.42
C -0.29 -0.47 0.76
C -0.44 -0.72 -0.73
F -1.60 -1.46 -0.91
C -0.50 0.51 -1.60
Br -1.88 1.76 -1.07
H 2.00 0.77 2.57
H -0.38 -1.41 1.29
H -1.09 0.18 1.12
H 0.40 -1.33 -1.09
H -0.73 0.22 -2.63
H 0.44 1.04 -1.56

14
O=C(O)C[C@@H](F)CBr conformer 2, 0.44 kcal/mol
O -0.10 -0.48 2.37
C -0.85 0.02 1.58
O -2.12 0.36 1.88
C -0.49 0.39 0.16
C 0.59 -0.50 -0.38
F 0.06 -1.78 -0.54
C 1.10 -0.09 -1.74
Br 2.11 1.56 -1.61
H -2.26 0.12 2.80
H -1.38 0.33 -0.47
H -0.15 1.42 0.17
H 1.41 -0.59 0.34
H 1.79 -0.84 -2.13
H 0.29 0.08 -2.44

14
O=C(O)C[C@@H](F)CBr conformer 3, 0.93 kcal/mol
O 0.74 0.72 1.64
C -0.40 0.70 1.28
O -1.41 1.18 2.03
C -0.93 0.12 -0.01
C 0.10 -0.00 -1.12
F 0.58 1.27 -1.41
C 1.31 -0.87 -0.84
Br 0.75 -2.71 -0.62
H -1.02 1.50 2.84
H -1.34 -0.87 0.21
H -1.75 0.74 -0.35
H -0.41 -0.36 -2.02
H 1.98 -0.84 -1.69
H 1.81 -0.57 0.07

14
O=C(O)C[C@@H](F)CBr conformer 4, 1.07 kcal/mol
O 1.08 0.47 -1.61
C 1.07 1.01 -0.53
O 1.62 2.21 -0.31
C 0.44 0.45 0.71
C -0.17 -0.92 0.51
F -0.46 -1.43 1.77
C -1.44 -0.86 -0.30
Br -2.15 -2.64 -0.64
H 2.01 2.50 -1.15
H 1.21 0.39 1.48
H -0.31 1.16 1.08
H 0.55 -1.59 0.04
H -2.21 -0.32 0.23
H -1.25 -0.42 -1.27

O=C(O)C[C@@H](F)COc1ccccc1:

{"conformer": "1", "shape": "O1-C2-O3-H15 1°; O1-C2-C4-C5 28°; C2-C4-C5-F6 71°; C4-C5-C7-O8 65°; C5-C7-O8-C9 179°", "energy_above_the_lowest_kcal_per_mol": 0.00}
{"conformer": "2", "shape": "O1-C2-O3-H15 1°; O1-C2-C4-C5 -133°; C2-C4-C5-F6 61°; C4-C5-C7-O8 66°; C5-C7-O8-C9 178°", "energy_above_the_lowest_kcal_per_mol": 0.56}
{"conformer": "3", "shape": "O1-C2-O3-H15 0°; O1-C2-C4-C5 -7°; C2-C4-C5-F6 171°; C4-C5-C7-O8 -38°; C5-C7-O8-C9 -96°", "energy_above_the_lowest_kcal_per_mol": 0.71}
{"conformer": "4", "shape": "O1-C2-O3-H15 0°; O1-C2-C4-C5 32°; C2-C4-C5-F6 67°; C4-C5-C7-O8 173°; C5-C7-O8-C9 179°", "energy_above_the_lowest_kcal_per_mol": 1.23}
{"conformer": "5", "shape": "O1-C2-O3-H15 0°; O1-C2-C4-C5 -49°; C2-C4-C5-F6 -64°; C4-C5-C7-O8 163°; C5-C7-O8-C9 176°", "energy_above_the_lowest_kcal_per_mol": 1.30}

O=C(O)C[C@@H](F)C[SiH3]:

{"conformer": "1", "shape": "O1-C2-O3-H9 -1°; O1-C2-C4-C5 -10°; C2-C4-C5-F6 169°; C4-C5-C7-Si8 -171°", "energy_above_the_lowest_kcal_per_mol": 0.00}
{"conformer": "2", "shape": "O1-C2-O3-H9 0°; O1-C2-C4-C5 -12°; C2-C4-C5-F6 158°; C4-C5-C7-Si8 66°", "energy_above_the_lowest_kcal_per_mol": 0.12}
{"conformer": "3", "shape": "O1-C2-O3-H9 0°; O1-C2-C4-C5 32°; C2-C4-C5-F6 68°; C4-C5-C7-Si8 -169°", "energy_above_the_lowest_kcal_per_mol": 0.49}
{"conformer": "4", "shape": "O1-C2-O3-H9 0°; O1-C2-C4-C5 -4°; C2-C4-C5-F6 169°; C4-C5-C7-Si8 -63°", "energy_above_the_lowest_kcal_per_mol": 0.74}
{"conformer": "5", "shape": "O1-C2-O3-H9 1°; O1-C2-C4-C5 -65°; C2-C4-C5-F6 -63°; C4-C5-C7-Si8 63°", "energy_above_the_lowest_kcal_per_mol": 1.04}

17
O=C(O)C[C@@H](F)C[SiH3] conformer 1, 0.00 kcal/mol
O -1.75 -1.59 -0.58
C -2.14 -0.52 -0.19
O -3.38 -0.33 0.29
C -1.34 0.75 -0.19
C 0.12 0.52 -0.53
F 0.68 1.78 -0.74
C 0.90 -0.19 0.56
Si 2.75 -0.22 0.23
H -3.83 -1.18 0.23
H -1.44 1.24 0.77
H -1.78 1.42 -0.94
H 0.20 -0.02 -1.47
H 0.54 -1.21 0.63
H 0.72 0.30 1.52
H 3.39 -1.18 1.16
H 3.36 1.10 0.42
H 2.99 -0.67 -1.16

17
O=C(O)C[C@@H](F)C[SiH3] conformer 2, 0.12 kcal/mol
O -1.62 0.95 0.80
C -0.94 0.19 1.44
O -1.46 -0.61 2.39
C 0.54 0.03 1.32
C 1.11 0.71 0.09
F 2.47 0.92 0.35
C 0.99 -0.09 -1.18
Si -0.71 -0.46 -1.88
H -2.41 -0.43 2.42
H 0.79 -1.04 1.34
H 0.99 0.47 2.21
H 0.66 1.70 -0.02
H 1.51 -1.04 -1.04
H 1.54 0.44 -1.96
H -0.49 -1.20 -3.14
H -1.46 0.78 -2.17
H -1.49 -1.32 -0.97

17
O=C(O)C[C@@H](F)C[SiH3] conformer 3, 0.49 kcal/mol
O 1.76 -0.48 -2.33
C 2.14 -0.45 -1.19
O 3.35 -0.90 -0.82
C 1.37 0.12 -0.03
C -0.12 -0.06 -0.21
F -0.39 -1.43 -0.11
C -0.94 0.67 0.84
Si -2.76 0.19 0.83
H 3.79 -1.22 -1.62
H 1.70 -0.34 0.90
H 1.61 1.18 0.02
H -0.41 0.24 -1.21
H -0.86 1.74 0.66
H -0.52 0.48 1.83
H -2.96 -1.16 1.36
H -3.27 0.27 -0.56
H -3.50 1.15 1.66

17
O=C(O)C[C@@H](F)C[SiH3] conformer 4, 0.74 kcal/mol
O 0.16 -2.37 -0.69
C 0.96 -1.50 -0.93
O 1.74 -1.52 -2.03
C 1.23 -0.29 -0.09
C 0.31 -0.19 1.11
F 0.83 0.81 1.93
C -1.14 0.15 0.79
Si -1.45 1.82 -0.00
H 1.52 -2.33 -2.51
H 2.26 -0.35 0.26
H 1.16 0.60 -0.71
H 0.36 -1.12 1.69
H -1.72 0.10 1.71
H -1.53 -0.63 0.14
H -0.78 1.93 -1.31
H -0.99 2.93 0.86
H -2.91 1.95 -0.22